Conformers, computed (gas phase, atoms numbered as in the SMILES, hydrogens last, machine-learned potential, ±0.4 kJ/mol)

**O=C(Nc1ccccc1)c1nnc2ccccc2n1**

conformer: shape | energy above the lowest (kJ/mol)
- 1: O1-C2-N3-C4 0°; C2-N3-C4-C5 -180°; O1-C2-C10-N11 180°; hydrogen bond N3-H···N11 2.09 Å | 0.00
- 2: O1-C2-N3-C4 0°; C2-N3-C4-C5 0°; O1-C2-C10-N11 0°; hydrogen bond N3-H···N19 2.12 Å | 6.41

**O=C(Nc1ccccc1)c1nnco1**

- 1: O1-C2-N3-C4 0°; C2-N3-C4-C5 180°; O1-C2-C10-N11 179° | 0.00
- 2: O1-C2-N3-C4 0°; C2-N3-C4-C5 1°; O1-C2-C10-N11 -1° | 19.41

**O=C(Nc1ccccc1)c1nscc1OCn1cncn1**

- 1: O1-C2-N3-C4 0°; C2-N3-C4-C5 -178°; O1-C2-C10-N11 174°; C13-C14-O15-C16 -109°; C14-O15-C16-N17 64°; hydrogen bond N3-H···N11 2.15 Å | 0.00
- 2: O1-C2-N3-C4 2°; C2-N3-C4-C5 -7°; O1-C2-C10-N11 -173°; C13-C14-O15-C16 111°; C14-O15-C16-N17 162°; hydrogen bond N3-H···N11 2.15 Å | 3.23
- 3: O1-C2-N3-C4 0°; C2-N3-C4-C5 -178°; O1-C2-C10-N11 -177°; C13-C14-O15-C16 -5°; C14-O15-C16-N17 74°; hydrogen bond N3-H···N11 2.15 Å | 3.78
- 4: O1-C2-N3-C4 0°; C2-N3-C4-C5 0°; O1-C2-C10-N11 -177°; C13-C14-O15-C16 -3°; C14-O15-C16-N17 72°; hydrogen bond N3-H···N11 2.14 Å | 3.83

**O=C(Nc1ccccc1)c1snc2nnncc12**

- 1: O1-C2-N3-C4 -2°; C2-N3-C4-C5 180°; O1-C2-C10-S11 162° | 0.00
- 2: O1-C2-N3-C4 -1°; C2-N3-C4-C5 172°; O1-C2-C10-S11 -22° | 2.56
- 3: O1-C2-N3-C4 -180°; C2-N3-C4-C5 90°; O1-C2-C10-S11 178° | 4.40
- 4: O1-C2-N3-C4 162°; C2-N3-C4-C5 -38°; O1-C2-C10-S11 -32° | 8.74

**O=C(Nc1ccccc1B(O)O)c1ccns1**

- 1: O1-C2-N3-C4 1°; C2-N3-C4-C5 1°; C8-C9-B10-O11 1°; C9-B10-O11-H23 180°; C9-B10-O12-H24 179°; hydrogen bond N3-H···O12 1.89 Å | 0.00
- 2: O1-C2-N3-C4 2°; C2-N3-C4-C5 3°; C8-C9-B10-O11 180°; C9-B10-O11-H23 180°; C9-B10-O12-H24 -180°; hydrogen bond N3-H···O11 1.86 Å | 0.59
- 3: O1-C2-N3-C4 0°; C2-N3-C4-C5 21°; C8-C9-B10-O11 -149°; C9-B10-O11-H23 11°; C9-B10-O12-H24 -175° | 7.14
- 4: O1-C2-N3-C4 -7°; C2-N3-C4-C5 -140°; C8-C9-B10-O11 41°; C9-B10-O11-H23 -177°; C9-B10-O12-H24 -179° | 17.13
- 5: O1-C2-N3-C4 166°; C2-N3-C4-C5 131°; C8-C9-B10-O11 153°; C9-B10-O11-H23 177°; C9-B10-O12-H24 178° | 25.12

**O=C(Nc1ccccc1C#Cc1cnncn1)c1ncco1**

- 1: O1-C2-N3-C4 0°; C2-N3-C4-C5 1°; O1-C2-C18-N19 -179° | 0.00
- 2: O1-C2-N3-C4 2°; C2-N3-C4-C5 -2°; O1-C2-C18-N19 -178° | 8.46
- 3: O1-C2-N3-C4 1°; C2-N3-C4-C5 -1°; O1-C2-C18-N19 -2° | 19.14